**Bond strengths (computed, isolated molecules, 298.15 K, ±2 kJ/mol)**

**CCc1ccc(CN)cc1**

bond	radicals formed	bond dissociation enthalpy (kJ/mol)
C-H	CCc1[c]cc(CN)cc1 + [H]	470
C-H	CCc1c[c]c(CN)cc1 + [H]	470
C-C	[CH2]C + NCc1cc[c]cc1	428
C-H	[CH2]Cc1ccc(CN)cc1 + [H]	426
N-H	CCc1ccc(C[NH])cc1 + [H]	420
C-C	CCc1cc[c]cc1 + [CH2]N	399
C-H	C[CH]c1ccc(CN)cc1 + [H]	365
C-H	CCc1ccc([CH]N)cc1 + [H]	336
C-C	[CH3] + [CH2]c1ccc(CN)cc1	323
C-N	[CH2]c1ccc(CC)cc1 + [NH2]	305

**CCc1ccc(CO)cc1**

bond	radicals formed	bond dissociation enthalpy (kJ/mol)
C-H	CCc1c[c]c(CO)cc1 + [H]	471
C-H	CCc1[c]cc(CO)cc1 + [H]	470
O-H	CCc1ccc(C[O])cc1 + [H]	440
C-C	[CH2]C + OCc1cc[c]cc1	428
C-H	[CH2]Cc1ccc(CO)cc1 + [H]	426
C-C	CCc1cc[c]cc1 + [CH2]O	416
C-H	C[CH]c1ccc(CO)cc1 + [H]	365
C-H	CCc1ccc([CH]O)cc1 + [H]	349
C-O	[CH2]c1ccc(CC)cc1 + [OH]	340
C-C	[CH3] + [CH2]c1ccc(CO)cc1	323

**CCc1ccc(Cc2ccccc2)cc1**

bond	radicals formed	bond dissociation enthalpy (kJ/mol)
C-H	CCc1ccc(Cc2cc[c]cc2)cc1 + [H]	472
C-H	CCc1ccc(Cc2[c]cccc2)cc1 + [H]	471
C-H	CCc1c[c]c(Cc2ccccc2)cc1 + [H]	471
C-H	CCc1ccc(Cc2c[c]ccc2)cc1 + [H]	470
C-H	CCc1[c]cc(Cc2ccccc2)cc1 + [H]	470
C-C	[CH2]C + [c]1ccc(Cc2ccccc2)cc1	428
C-H	[CH2]Cc1ccc(Cc2ccccc2)cc1 + [H]	425
C-C	CCc1cc[c]cc1 + [CH2]c1ccccc1	380
C-C	[CH2]c1ccc(CC)cc1 + [c]1ccccc1	378
C-H	C[CH]c1ccc(Cc2ccccc2)cc1 + [H]	365
C-H	CCc1ccc([CH]c2ccccc2)cc1 + [H]	347
C-C	[CH3] + [CH2]c1ccc(Cc2ccccc2)cc1	323